Geometry of O=C(N[C@H]1CC[C@@H](NS(=O)(=O)c2c[nH]cn2)CC1)c1cccnn1, C14H18N6O3S, calculated (isolated molecules, Å, at the energy minimum)

Rotational constants (GHz): 0.347, 0.176, 0.136

42
O=C(N[C@H]1CC[C@@H](NS(=O)(=O)c2c[nH]cn2)CC1)c1cccnn1 C14H18N6O3S
C -0.60 2.25 0.66
C 0.27 -3.42 2.69
H 0.79 3.11 2.06
H -0.43 -5.45 2.85
H 0.90 0.89 -1.30
H -1.12 -5.50 0.44
C 1.27 1.86 -0.98
N 0.03 -2.47 0.51
H -0.37 3.33 -2.56
C 0.99 -1.05 2.22
C -0.30 -1.13 -3.20
H -1.42 2.92 0.92
O 1.31 -0.88 3.38
H 0.38 -1.72 -3.79
C -1.46 0.45 -2.40
C -0.67 -4.62 0.88
H -0.10 1.74 2.69
O -2.97 1.95 -1.03
C -0.28 -4.58 2.22
H 0.50 3.75 -0.36
C 0.39 2.13 1.81
N 1.11 -0.15 1.23
S -2.09 2.06 -2.15
H 2.27 1.17 2.27
H -2.43 -0.78 -0.81
H -1.05 1.28 0.46
H 0.75 -0.44 0.33
O -2.52 2.59 -3.39
C 1.56 1.21 1.44
C 0.10 2.76 -0.60
N -0.54 0.15 -3.37
C 0.41 -2.37 1.78
C 2.25 1.72 0.18
H 3.07 1.05 -0.09
N -0.52 -3.59 0.05
H 1.79 2.28 -1.85
H 2.69 2.69 0.41
N -1.03 -1.66 -2.18
H 0.60 -3.27 3.71
H -0.93 -2.59 -1.77
N -0.82 3.00 -1.72
C -1.77 -0.65 -1.64